Calculated positions (Å), a relaxed molecule. Atoms in the order of the SMILES, hydrogens last

CC(=O)Cc1cc(C2CCC2)on1

26
CC(=O)Cc1cc(C2CCC2)on1
C -1.943 3.482 0.901
C -2.774 2.234 0.798
O -3.454 1.820 1.709
C -2.701 1.484 -0.525
C -1.427 0.705 -0.587
C -1.018 -0.378 0.238
C 0.222 -0.687 -0.218
C 1.226 -1.700 0.166
C 2.679 -1.242 0.459
C 3.175 -2.533 -0.224
C 1.806 -2.633 -0.930
O 0.547 0.137 -1.233
N -0.505 1.023 -1.461
H -2.360 4.243 0.239
H -0.926 3.286 0.562
H -1.943 3.848 1.922
H -3.558 0.816 -0.583
H -2.716 2.182 -1.361
H -1.563 -0.839 1.042
H 0.832 -2.282 0.997
H 2.924 -0.360 -0.130
H 2.943 -1.070 1.500
H 4.062 -2.465 -0.849
H 3.308 -3.337 0.499
H 1.348 -3.612 -1.040
H 1.818 -2.123 -1.892

Angles: C1–C2–O3 123°, C1–C2–C4 116°, O3–C2–C4 121°, C2–C4–C5 109°, C4–C5–C6 128°, C4–C5–N13 120°, C6–C5–N13 112°, C5–C6–C7 104°, C6–C7–C8 134°, C6–C7–O12 110°, C8–C7–O12 117°, C7–C8–C9 119°, C7–C8–C11 119°, C9–C8–C11 88°, C8–C9–C10 88°, C9–C10–C11 88°, C8–C11–C10 88°, C7–O12–N13 109°, C5–N13–O12 106°